# Computed isomers of C9H10N2 (gas phase, 298.15 K, ±0.02 eV)

isomer,relative enthalpy (eV)
Cc1cc2cccc(N)c2[nH]1,0.000
Cc1cccc2cc(N)[nH]c12,0.027
NCc1cccc2cc[nH]c12,0.202
NCc1cc2ccccc2[nH]1,0.225
C=Cc1nccc(C(=C)C)n1,1.347